## Bond strengths, calculated (isolated molecules, 298.15 K, some bonds left out, machine-learned potential, ±2 kJ/mol)

### C#Cc1csc(C(=O)O)n1

| bond | radicals formed | bond dissociation enthalpy (kJ/mol) |
| --- | --- | --- |
| C-C | [C]#C + O=C(O)c1n[c]cs1 | 589.1 |
| C-C | C#Cc1cs[c]n1 + O=[C]O | 435.8 |
| C-O | C#Cc1csc([C]=O)n1 + [OH] | 462.9 |
| C-H | [C]#Cc1csc(C(=O)O)n1 + [H] | 553.0 |
| C-H | C#Cc1[c]sc(C(=O)O)n1 + [H] | 500.6 |
| O-H | C#Cc1csc(C([O])=O)n1 + [H] | 473.1 |

### CC(=O)CC(C)O[N+](=O)[O-]

| bond | radicals formed | bond dissociation enthalpy (kJ/mol) |
| --- | --- | --- |
| C-C | [CH3] + CC(C[C]=O)O[N+](=O)[O-] | 358.6 |
| C-C | C[C]=O + [CH2]C(C)O[N+](=O)[O-] | 352.0 |
| C-O | C[CH]CC(C)=O + [O][N+](=O)[O-] | 351.8 |
| C-H | [CH2]C(=O)CC(C)O[N+](=O)[O-] + [H] | 403.6 |
| C-H | CC(=O)[CH]C(C)O[N+](=O)[O-] + [H] | 392.3 |
| C-H | [CH2]C(CC(C)=O)O[N+](=O)[O-] + [H] | 431.6 |
| N-O | CC(=O)CC(C)[O] + O=[N+][O-] | 177.9 |